**Bond lengths and angles (calculated, gas phase, atoms numbered as in the SMILES, hydrogens last)**

CS[C@]12CCCC[C@]1(P(C)C)[C@@](N)(P(C)C)C[C@@H](S(C)(=O)=O)N2

{"bond": "C1-S2", "length_angstrom": 1.802}
{"bond": "S2-C3", "length_angstrom": 1.908}
{"bond": "C3-C4", "length_angstrom": 1.530}
{"bond": "C4-C5", "length_angstrom": 1.523}
{"bond": "C5-C6", "length_angstrom": 1.523}
{"bond": "C6-C7", "length_angstrom": 1.529}
{"bond": "C7-C8", "length_angstrom": 1.533}
{"bond": "C8-P9", "length_angstrom": 1.955}
{"bond": "P9-C10", "length_angstrom": 1.844}
{"bond": "P9-C11", "length_angstrom": 1.847}
{"bond": "C8-C12", "length_angstrom": 1.600}
{"bond": "C12-N13", "length_angstrom": 1.457}
{"bond": "C12-P14", "length_angstrom": 1.909}
{"bond": "P14-C15", "length_angstrom": 1.836}
{"bond": "P14-C16", "length_angstrom": 1.842}
{"bond": "C12-C17", "length_angstrom": 1.545}
{"bond": "C17-C18", "length_angstrom": 1.524}
{"bond": "C18-S19", "length_angstrom": 1.789}
{"bond": "S19-C20", "length_angstrom": 1.766}
{"bond": "S19=O21", "length_angstrom": 1.440}
{"bond": "S19=O22", "length_angstrom": 1.433}
{"bond": "C18-N23", "length_angstrom": 1.450}
{"bond": "C8-C3", "length_angstrom": 1.562}
{"bond": "N23-C3", "length_angstrom": 1.444}

{"angle": "C1-S2-C3", "value_degrees": 100.8}
{"angle": "S2-C3-C4", "value_degrees": 104.1}
{"angle": "S2-C3-C8", "value_degrees": 111.0}
{"angle": "S2-C3-N23", "value_degrees": 111.0}
{"angle": "C4-C3-C8", "value_degrees": 113.1}
{"angle": "C4-C3-N23", "value_degrees": 110.1}
{"angle": "C8-C3-N23", "value_degrees": 107.5}
{"angle": "C3-C4-C5", "value_degrees": 112.6}
{"angle": "C4-C5-C6", "value_degrees": 111.0}
{"angle": "C5-C6-C7", "value_degrees": 112.5}
{"angle": "C6-C7-C8", "value_degrees": 113.3}
{"angle": "C7-C8-P9", "value_degrees": 113.0}
{"angle": "C7-C8-C12", "value_degrees": 112.6}
{"angle": "C7-C8-C3", "value_degrees": 109.0}

CS[C@]12CCCC[C@H]1[C@H](S(=O)(=O)[C@H]1NCC[C@H]1C)CNCCC2

{"bond": "C1-S2", "length_angstrom": 1.803}
{"bond": "S2-C3", "length_angstrom": 1.835}
{"bond": "C3-C4", "length_angstrom": 1.543}
{"bond": "C4-C5", "length_angstrom": 1.526}
{"bond": "C5-C6", "length_angstrom": 1.523}
{"bond": "C6-C7", "length_angstrom": 1.525}
{"bond": "C7-C8", "length_angstrom": 1.539}
{"bond": "C8-C9", "length_angstrom": 1.547}
{"bond": "C9-S10", "length_angstrom": 1.819}
{"bond": "S10=O11", "length_angstrom": 1.443}
{"bond": "S10=O12", "length_angstrom": 1.440}
{"bond": "S10-C13", "length_angstrom": 1.812}
{"bond": "C13-N14", "length_angstrom": 1.452}
{"bond": "N14-C15", "length_angstrom": 1.481}
{"bond": "C15-C16", "length_angstrom": 1.539}
{"bond": "C16-C17", "length_angstrom": 1.533}
{"bond": "C17-C18", "length_angstrom": 1.521}
{"bond": "C9-C19", "length_angstrom": 1.525}
{"bond": "C19-N20", "length_angstrom": 1.459}
{"bond": "N20-C21", "length_angstrom": 1.454}
{"bond": "C21-C22", "length_angstrom": 1.523}
{"bond": "C22-C23", "length_angstrom": 1.534}
{"bond": "C8-C3", "length_angstrom": 1.557}
{"bond": "C17-C13", "length_angstrom": 1.540}
{"bond": "C23-C3", "length_angstrom": 1.555}

{"angle": "C1-S2-C3", "value_degrees": 104.4}
{"angle": "S2-C3-C4", "value_degrees": 108.8}
{"angle": "S2-C3-C8", "value_degrees": 111.8}
{"angle": "S2-C3-C23", "value_degrees": 105.7}
{"angle": "C4-C3-C8", "value_degrees": 105.5}
{"angle": "C4-C3-C23", "value_degrees": 106.2}
{"angle": "C8-C3-C23", "value_degrees": 118.3}
{"angle": "C3-C4-C5", "value_degrees": 112.9}
{"angle": "C4-C5-C6", "value_degrees": 110.3}
{"angle": "C5-C6-C7", "value_degrees": 111.6}
{"angle": "C6-C7-C8", "value_degrees": 111.6}
{"angle": "C7-C8-C9", "value_degrees": 110.0}
{"angle": "C7-C8-C3", "value_degrees": 110.5}
{"angle": "C9-C8-C3", "value_degrees": 120.5}

CS[C@]12CCCC[C@H]1[C@H](S(=O)(=O)[C@@H]1NCC[C@@H]1C)CNCCC2

{"bond": "C1-S2", "length_angstrom": 1.799}
{"bond": "S2-C3", "length_angstrom": 1.844}
{"bond": "C3-C4", "length_angstrom": 1.532}
{"bond": "C4-C5", "length_angstrom": 1.519}
{"bond": "C5-C6", "length_angstrom": 1.521}
{"bond": "C6-C7", "length_angstrom": 1.526}
{"bond": "C7-C8", "length_angstrom": 1.545}
{"bond": "C8-C9", "length_angstrom": 1.560}
{"bond": "C9-S10", "length_angstrom": 1.807}
{"bond": "S10=O11", "length_angstrom": 1.439}
{"bond": "S10=O12", "length_angstrom": 1.438}
{"bond": "S10-C13", "length_angstrom": 1.799}
{"bond": "C13-N14", "length_angstrom": 1.459}
{"bond": "N14-C15", "length_angstrom": 1.482}
{"bond": "C15-C16", "length_angstrom": 1.543}
{"bond": "C16-C17", "length_angstrom": 1.534}
{"bond": "C17-C18", "length_angstrom": 1.524}
{"bond": "C9-C19", "length_angstrom": 1.560}
{"bond": "C19-N20", "length_angstrom": 1.457}
{"bond": "N20-C21", "length_angstrom": 1.462}
{"bond": "C21-C22", "length_angstrom": 1.522}
{"bond": "C22-C23", "length_angstrom": 1.531}
{"bond": "C8-C3", "length_angstrom": 1.566}
{"bond": "C17-C13", "length_angstrom": 1.538}
{"bond": "C23-C3", "length_angstrom": 1.533}

{"angle": "C1-S2-C3", "value_degrees": 102.5}
{"angle": "S2-C3-C4", "value_degrees": 111.6}
{"angle": "S2-C3-C8", "value_degrees": 103.6}
{"angle": "S2-C3-C23", "value_degrees": 108.7}
{"angle": "C4-C3-C8", "value_degrees": 110.5}
{"angle": "C4-C3-C23", "value_degrees": 107.7}
{"angle": "C8-C3-C23", "value_degrees": 114.8}
{"angle": "C3-C4-C5", "value_degrees": 114.0}
{"angle": "C4-C5-C6", "value_degrees": 109.4}
{"angle": "C5-C6-C7", "value_degrees": 111.5}
{"angle": "C6-C7-C8", "value_degrees": 115.5}
{"angle": "C7-C8-C9", "value_degrees": 118.0}
{"angle": "C7-C8-C3", "value_degrees": 109.7}
{"angle": "C9-C8-C3", "value_degrees": 111.0}

CS[C@]12CCCC[C@H]1[C@@H](S(=O)(=O)[C@@H]1NCC[C@@H]1C)CNCCC2

{"bond": "C1-S2", "length_angstrom": 1.802}
{"bond": "S2-C3", "length_angstrom": 1.843}
{"bond": "C3-C4", "length_angstrom": 1.538}
{"bond": "C4-C5", "length_angstrom": 1.526}
{"bond": "C5-C6", "length_angstrom": 1.522}
{"bond": "C6-C7", "length_angstrom": 1.522}
{"bond": "C7-C8", "length_angstrom": 1.536}
{"bond": "C8-C9", "length_angstrom": 1.547}
{"bond": "C9-S10", "length_angstrom": 1.804}
{"bond": "S10=O11", "length_angstrom": 1.443}
{"bond": "S10=O12", "length_angstrom": 1.444}
{"bond": "S10-C13", "length_angstrom": 1.830}
{"bond": "C13-N14", "length_angstrom": 1.437}
{"bond": "N14-C15", "length_angstrom": 1.475}
{"bond": "C15-C16", "length_angstrom": 1.538}
{"bond": "C16-C17", "length_angstrom": 1.537}
{"bond": "C17-C18", "length_angstrom": 1.519}
{"bond": "C9-C19", "length_angstrom": 1.535}
{"bond": "C19-N20", "length_angstrom": 1.452}
{"bond": "N20-C21", "length_angstrom": 1.453}
{"bond": "C21-C22", "length_angstrom": 1.528}
{"bond": "C22-C23", "length_angstrom": 1.538}
{"bond": "C8-C3", "length_angstrom": 1.553}
{"bond": "C17-C13", "length_angstrom": 1.530}
{"bond": "C23-C3", "length_angstrom": 1.543}

{"angle": "C1-S2-C3", "value_degrees": 104.5}
{"angle": "S2-C3-C4", "value_degrees": 108.2}
{"angle": "S2-C3-C8", "value_degrees": 111.3}
{"angle": "S2-C3-C23", "value_degrees": 104.0}
{"angle": "C4-C3-C8", "value_degrees": 108.2}
{"angle": "C4-C3-C23", "value_degrees": 108.8}
{"angle": "C8-C3-C23", "value_degrees": 116.0}
{"angle": "C3-C4-C5", "value_degrees": 113.8}
{"angle": "C4-C5-C6", "value_degrees": 110.0}
{"angle": "C5-C6-C7", "value_degrees": 110.2}
{"angle": "C6-C7-C8", "value_degrees": 111.3}
{"angle": "C7-C8-C9", "value_degrees": 113.4}
{"angle": "C7-C8-C3", "value_degrees": 112.9}
{"angle": "C9-C8-C3", "value_degrees": 113.3}

CS[C@]12CCCC[C@@H]1[C@H](S(=O)(=O)[C@H]1NCC[C@H]1C)CNCCC2

{"bond": "C1-S2", "length_angstrom": 1.799}
{"bond": "S2-C3", "length_angstrom": 1.850}
{"bond": "C3-C4", "length_angstrom": 1.544}
{"bond": "C4-C5", "length_angstrom": 1.527}
{"bond": "C5-C6", "length_angstrom": 1.526}
{"bond": "C6-C7", "length_angstrom": 1.527}
{"bond": "C7-C8", "length_angstrom": 1.531}
{"bond": "C8-C9", "length_angstrom": 1.534}
{"bond": "C9-S10", "length_angstrom": 1.812}
{"bond": "S10=O11", "length_angstrom": 1.443}
{"bond": "S10=O12", "length_angstrom": 1.440}
{"bond": "S10-C13", "length_angstrom": 1.818}
{"bond": "C13-N14", "length_angstrom": 1.438}
{"bond": "N14-C15", "length_angstrom": 1.457}
{"bond": "C15-C16", "length_angstrom": 1.519}
{"bond": "C16-C17", "length_angstrom": 1.529}
{"bond": "C17-C18", "length_angstrom": 1.520}
{"bond": "C9-C19", "length_angstrom": 1.534}
{"bond": "C19-N20", "length_angstrom": 1.466}
{"bond": "N20-C21", "length_angstrom": 1.469}
{"bond": "C21-C22", "length_angstrom": 1.535}
{"bond": "C22-C23", "length_angstrom": 1.555}
{"bond": "C8-C3", "length_angstrom": 1.551}
{"bond": "C17-C13", "length_angstrom": 1.548}
{"bond": "C23-C3", "length_angstrom": 1.537}

{"angle": "C1-S2-C3", "value_degrees": 101.9}
{"angle": "S2-C3-C4", "value_degrees": 107.1}
{"angle": "S2-C3-C8", "value_degrees": 111.0}
{"angle": "S2-C3-C23", "value_degrees": 112.3}
{"angle": "C4-C3-C8", "value_degrees": 105.3}
{"angle": "C4-C3-C23", "value_degrees": 107.4}
{"angle": "C8-C3-C23", "value_degrees": 113.2}
{"angle": "C3-C4-C5", "value_degrees": 113.5}
{"angle": "C4-C5-C6", "value_degrees": 112.3}
{"angle": "C5-C6-C7", "value_degrees": 112.3}
{"angle": "C6-C7-C8", "value_degrees": 108.9}
{"angle": "C7-C8-C9", "value_degrees": 115.8}
{"angle": "C7-C8-C3", "value_degrees": 111.0}
{"angle": "C9-C8-C3", "value_degrees": 115.2}

CS[C@]12CCCC[C@H]1OC[C@H](C)[C@H](NO)C2

{"bond": "C1-S2", "length_angstrom": 1.799}
{"bond": "S2-C3", "length_angstrom": 1.843}
{"bond": "C3-C4", "length_angstrom": 1.534}
{"bond": "C4-C5", "length_angstrom": 1.521}
{"bond": "C5-C6", "length_angstrom": 1.524}
{"bond": "C6-C7", "length_angstrom": 1.523}
{"bond": "C7-C8", "length_angstrom": 1.524}
{"bond": "C8-O9", "length_angstrom": 1.423}
{"bond": "O9-C10", "length_angstrom": 1.417}
{"bond": "C10-C11", "length_angstrom": 1.521}
{"bond": "C11-C12", "length_angstrom": 1.525}
{"bond": "C11-C13", "length_angstrom": 1.535}
{"bond": "C13-N14", "length_angstrom": 1.467}
{"bond": "N14-O15", "length_angstrom": 1.443}
{"bond": "C13-C16", "length_angstrom": 1.536}
{"bond": "C8-C3", "length_angstrom": 1.542}
{"bond": "C16-C3", "length_angstrom": 1.542}

{"angle": "C1-S2-C3", "value_degrees": 102.4}
{"angle": "S2-C3-C4", "value_degrees": 112.0}
{"angle": "S2-C3-C8", "value_degrees": 104.3}
{"angle": "S2-C3-C16", "value_degrees": 110.2}
{"angle": "C4-C3-C8", "value_degrees": 109.8}
{"angle": "C4-C3-C16", "value_degrees": 107.9}
{"angle": "C8-C3-C16", "value_degrees": 112.7}
{"angle": "C3-C4-C5", "value_degrees": 114.0}
{"angle": "C4-C5-C6", "value_degrees": 109.5}
{"angle": "C5-C6-C7", "value_degrees": 110.3}
{"angle": "C6-C7-C8", "value_degrees": 112.9}
{"angle": "C7-C8-O9", "value_degrees": 108.5}
{"angle": "C7-C8-C3", "value_degrees": 113.3}
{"angle": "O9-C8-C3", "value_degrees": 109.0}